Distorted molecules: computed positions (Å), displacements from the relaxed shape (Å), forces (kcal/mol/Å, ±0.2) and work on the way back, half of force times distance (kcal/mol); atoms in the order of the SMILES, hydrogens last

## C=C(/C=C\F)B(O)O

atom	x (Å)	y (Å)	z (Å)	dx (Å)	dy (Å)	dz (Å)	Fx (kcal/mol/Å)	Fy (kcal/mol/Å)	Fz (kcal/mol/Å)	work (kcal/mol)
C1	1.221	0.749	1.109	0.003	-0.055	-0.119	-25.7	22.6	70.6	4.9
C2	0.201	0.271	0.375	-0.070	-0.048	-0.030	14.1	20.9	34.8	1.5
C3	-1.175	0.596	0.619	-0.038	0.142	-0.159	61.2	50.4	138.1	8.6
C4	-2.103	-0.218	0.327	0.038	0.042	0.051	-91.6	-86.7	-91.7	5.9
F5	-1.959	-1.235	-0.690	-0.017	-0.019	-0.046	12.1	35.9	39.6	1.4
B6	0.544	-0.448	-0.832	-0.169	-0.155	0.146	93.2	5.0	-207.4	23.4
O7	0.181	0.208	-2.124	0.021	0.021	-0.005	-47.7	-4.4	110.4	0.8
O8	1.748	-1.202	-1.209	0.050	0.034	-0.135	-17.1	-29.7	156.2	11.5
H9	2.294	0.762	0.963	0.025	0.023	-0.017	-5.1	-15.7	-11.1	0.1
H10	0.915	1.180	2.133	-0.052	-0.115	-0.027	13.2	-0.8	-40.0	-0.2
H11	-1.325	1.137	1.695	0.079	-0.029	0.146	-2.4	-14.5	-69.5	5.0
H12	-3.162	-0.197	0.461	0.016	-0.031	-0.095	-6.2	6.6	18.1	1.0
H13	0.695	-0.093	-2.818	0.184	0.159	0.078	35.4	-25.9	-41.7	0.4
H14	2.131	-1.604	-0.193	0.133	-0.065	0.024	-33.4	36.3	-106.3	4.7

Sum of the work: 68.9 kcal/mol. Energy above the relaxed shape: 73.3 kcal/mol

## C[S@@](=O)[C@@H]1N[C@@H]1[N+](=O)[O-]

atom	x (Å)	y (Å)	z (Å)	dx (Å)	dy (Å)	dz (Å)	Fx (kcal/mol/Å)	Fy (kcal/mol/Å)	Fz (kcal/mol/Å)	work (kcal/mol)
C1	-0.814	-0.803	-2.190	-0.015	0.016	-0.024	20.0	-45.1	46.5	1.1
S2	-0.601	0.463	-0.995	-0.023	-0.051	-0.013	8.6	36.9	20.5	1.2
O3	-1.927	0.816	-0.416	-0.012	-0.002	0.014	8.0	-10.9	-6.4	0.1
C4	0.233	-0.599	0.284	0.019	-0.027	0.016	-21.1	18.1	-11.1	0.5
N5	-0.361	-0.480	1.606	0.007	0.013	0.010	22.6	-28.6	1.7	0.1
C6	0.970	0.017	1.413	0.008	0.003	0.009	-11.5	-0.9	-16.0	0.1
N7	1.202	1.470	1.362	0.003	-0.002	-0.025	20.3	-1.5	13.4	0.1
O8	0.251	2.206	1.241	0.015	0.001	0.002	-13.3	5.4	-4.7	0.1
O9	2.367	1.823	1.502	0.006	0.000	-0.008	-2.7	-3.3	-4.2	0.0
H10	-1.400	-1.578	-1.686	-0.022	0.037	0.017	1.4	-2.8	-7.3	0.1
H11	0.171	-1.188	-2.477	-0.008	-0.014	0.015	-5.8	3.2	-1.7	0.0
H12	-1.346	-0.419	-2.981	-0.005	-0.022	0.027	-23.9	21.6	-42.3	0.7
H13	0.492	-1.556	-0.126	-0.003	0.000	-0.040	3.6	-10.7	7.3	0.2
H14	-1.024	0.263	1.620	0.032	-0.004	0.034	-20.1	19.9	-5.3	0.5
H15	1.772	-0.511	1.861	-0.020	-0.024	-0.016	13.7	-1.3	9.6	0.2

Sum of the work: 5.0 kcal/mol. Energy above the relaxed shape: 4.9 kcal/mol

## C#C/C=C\C=C\C#C

atom	x (Å)	y (Å)	z (Å)	dx (Å)	dy (Å)	dz (Å)	Fx (kcal/mol/Å)	Fy (kcal/mol/Å)	Fz (kcal/mol/Å)	work (kcal/mol)
C1	1.007	1.973	2.508	0.000	0.000	0.000	0.3	0.7	0.3	0.0
C2	0.745	0.809	2.314	0.000	0.000	0.000	-0.2	0.2	-0.5	0.0
C3	0.441	-0.564	2.105	0.000	0.000	0.000	0.2	4.4	-3.2	0.0
C4	0.044	-1.072	0.920	0.000	0.000	0.000	-2.1	-40.7	21.5	0.0
C5	-0.146	-0.400	-0.287	-0.021	-0.106	-0.005	33.4	143.2	28.6	8.0
C6	-0.525	-0.843	-1.447	0.000	0.000	0.000	-20.6	-45.5	-47.5	0.0
C7	-0.699	-0.096	-2.643	0.000	0.000	0.000	1.2	3.4	2.6	0.0
C8	-0.857	0.517	-3.672	0.000	0.000	0.000	0.2	-0.9	1.4	0.0
H9	1.236	2.996	2.676	0.000	0.000	0.000	-0.1	-0.6	-0.1	0.0
H10	0.542	-1.220	2.959	0.000	0.000	0.000	-0.3	-0.3	-0.8	0.0
H11	-0.165	-2.134	0.860	0.000	0.000	0.000	1.2	-3.8	7.1	0.0
H12	0.080	0.768	-0.231	0.000	0.000	0.000	-10.7	-56.1	-2.0	0.0
H13	-0.731	-1.905	-1.498	0.000	0.000	0.000	-2.5	-3.7	-7.6	0.0
H14	-0.993	1.065	-4.572	0.000	0.000	0.000	0.0	-0.4	0.2	0.0

Sum of the work: 8.0 kcal/mol. Energy above the relaxed shape: 8.5 kcal/mol